Computed geometry (isolated molecules, Å, at the energy minimum)

53
C16H29N5OS2
H -3.6462 -1.2529 3.1469
H -0.0793 -0.1385 3.3773
H -1.2839 3.6076 -0.7583
H -2.1528 0.8142 -1.7834
H -3.3365 1.0347 1.8536
C -0.8290 0.5833 0.5983
N -1.2795 -1.5942 4.3820
H 1.7826 0.8806 -7.5826
H 1.4526 1.1234 -0.6728
C 2.8959 -0.9883 -4.8826
H 3.2421 -1.7902 -4.2531
H -0.2252 2.3741 -1.4562
S 2.0455 -2.3877 -1.2875
C 1.8265 -0.6646 -1.7825
C -2.5781 0.4936 2.4176
O 3.0687 -0.1091 -2.1917
C -1.7511 -0.3304 1.4241
C 1.2963 0.0525 -0.5422
N -0.1338 -0.1990 -0.4200
H -2.8941 -1.0227 5.5336
H -1.5123 -2.2600 2.0622
H 2.0700 1.5660 -2.9281
H -0.1051 1.0258 1.2972
H 3.0761 -2.4401 0.8965
H -0.7446 -1.8155 5.2111
H 1.3026 -2.4342 1.0009
H 0.0740 2.9888 0.1874
H 3.1738 -0.0983 0.4792
C 2.6790 0.3123 -4.5351
H -1.8776 0.3371 5.0468
C -3.2350 -0.3169 3.5341
N -1.5771 1.7143 0.0579
H 1.1023 -0.6297 -2.5977
H 0.5245 -1.7975 3.4107
C -0.7032 2.7154 -0.5267
H -0.2648 -1.1832 -0.2161
C 2.1649 -2.0027 0.4971
S 2.5322 -1.2102 -6.5388
H -3.0949 2.2269 -1.2609
C -0.3796 -1.1934 3.3117
H -4.0750 0.2595 3.9259
H -2.4350 -0.8217 0.7269
N -0.9574 -1.4174 2.0029
C 2.1183 0.4524 -6.6514
N 2.2337 1.1297 -5.5457
H -3.3326 0.6777 -0.4649
H -1.9465 1.2689 2.8613
C -2.5857 1.3278 -0.9171
H 3.8151 1.4909 -3.1658
C -2.3104 -0.6167 4.7073
H 1.7873 -0.1591 1.5778
C 2.9016 0.8968 -3.1715
C 2.1605 -0.4801 0.6046
SMILES: CN(C)[C@H](N[C@H]1CCS[C@@H]1OCc1cscn1)[C@@H]1CCCNCN1

16
C7H4F2O3
O -1.0361 1.5861 -1.1049
H -1.7344 2.4621 1.8542
F -2.8691 0.8722 1.4511
C -1.0591 1.3516 0.0734
H -0.0218 -0.4844 -2.0204
O 1.6737 -1.1881 0.6890
C -2.1399 1.9260 1.0005
H 1.8360 -2.4794 -2.3103
C 0.7195 -0.4766 0.0283
C -0.0101 0.5095 0.8005
H 2.9769 -2.6899 0.1642
O 0.1707 0.7337 1.9822
F -2.9487 2.7311 0.2972
C 2.1972 -2.0496 -0.2053
C 0.6393 -0.8871 -1.2755
C 1.6059 -1.9169 -1.4239
SMILES: O=C(C(=O)C(F)F)c1ccco1